Electron affinities of radicals (calculated, gas phase, 298.15 K, from a machine-learned potential, ±0.02 eV)

radical: anion | electron affinity (eV)
- CC(=O)CC=C[CH]C(=O)O: CC(=O)CC=C[CH-]C(=O)O | 2.051
- CC(=O)[CH]C=CCC(=O)O: CC(=O)[CH-]C=CCC(=O)O | 2.606
- [CH2]C(=O)CC=CCC(=O)O: [CH2-]C(=O)CC=CCC(=O)O | 3.016
- CC(=O)CC=CCC([O])=O: CC(=O)CC=CCC(=O)[O-] | 3.754